Effects of one substituent (calculated, gas phase)

Length of the C-C bond

substituent: molecule; length of the C-C bond (Å)
hydroxymethyl: CN(C)CNC(=O)CCO; 1.515
methyl: CCC(=O)NCN(C)C; 1.516
bromo: CN(C)CNC(=O)CBr; 1.519
aminomethyl: CN(C)CNC(=O)CCN; 1.521
vinyl: C=CCC(=O)NCN(C)C; 1.525

H: CC(=O)SCc1cccs1; 1.505
hydroxymethyl: O=C(CCO)SCc1cccs1; 1.511
mercapto: O=C(CS)SCc1cccs1; 1.514
chloromethyl: O=C(CCCl)SCc1cccs1; 1.515
propynyl: CC#CCC(=O)SCc1cccs1; 1.524

Length of the N-S bond

substituent: molecule; length of the N-S bond (Å)
aminomethyl: NCCNS(=O)(=O)c1cccc(C=O)c1; 1.624
ethyl: CCCNS(=O)(=O)c1cccc(C=O)c1; 1.629
hydroxy: O=Cc1cccc(S(=O)(=O)NCO)c1; 1.639
methoxycarbonyl: COC(=O)CNS(=O)(=O)c1cccc(C=O)c1; 1.641
nitro: O=Cc1cccc(S(=O)(=O)NC[N+](=O)[O-])c1; 1.653